## Bonds broken and formed, calculated (gas phase, 298.15 K, bond dissociation enthalpies in kJ/mol, from a machine-learned potential, ±2 kJ/mol)

COC(=O)C1CCN(C#N)C(=O)C1 + methane (C) → acetonitrile (CC#N) + COC(=O)C1CCNC(=O)C1: ΔH -44 kJ/mol
  broken: C-N in COC(=O)C1CCN(C#N)C(=O)C1 482, C-H in methane (C) 438
  formed: C-C in acetonitrile (CC#N) 512, N-H in COC(=O)C1CCNC(=O)C1 452

CC(C)(C)CC(N)CBr + hydrogen ([H][H]) → CC(C)(C)CCCBr + ammonia (N): ΔH -73 kJ/mol
  broken: C-N in CC(C)(C)CC(N)CBr 340, H-H in hydrogen ([H][H]) 435
  formed: C-H in CC(C)(C)CCCBr 399, N-H in ammonia (N) 449

C#CC1CC1c1ccc(C#N)cc1 + hydrogen ([H][H]) → benzonitrile (N#Cc1ccccc1) + ethynylcyclopropane (C#CC1CC1): ΔH -22 kJ/mol
  broken: C-C in C#CC1CC1c1ccc(C#N)cc1 477, H-H in hydrogen ([H][H]) 435
  formed: C-H in benzonitrile (N#Cc1ccccc1) 473, C-H in ethynylcyclopropane (C#CC1CC1) 461

COCNc1cccc(C(F)(F)F)c1 + water (O) → methyl hydroperoxide (COO) + CNc1cccc(C(F)(F)F)c1: ΔH 268 kJ/mol
  broken: O-C in COCNc1cccc(C(F)(F)F)c1 340, O-H in water (O) 496
  formed: O-O in methyl hydroperoxide (COO) 184, C-H in CNc1cccc(C(F)(F)F)c1 384

Fc1nc(Cc2ccccc2)c[nH]1 + chlorine (ClCl) → hydrogen chloride (Cl) + Fc1nc(C(Cl)c2ccccc2)c[nH]1: ΔH -116 kJ/mol
  broken: H-C in Fc1nc(Cc2ccccc2)c[nH]1 340, Cl-Cl in chlorine (ClCl) 242
  formed: H-Cl in hydrogen chloride (Cl) 431, C-Cl in Fc1nc(C(Cl)c2ccccc2)c[nH]1 267